Computed isomers (gas phase, 298.15 K, ±0.011 eV):

C14H13Cl

| isomer | ΔH relative to the lowest isomer listed (eV) |
| --- | --- |
| CC#C/C=C(/c1ccc(Cl)cc1)C1CC1 | 0.000 |
| CC#C/C=C(\c1ccc(Cl)cc1)C1CC1 | 0.026 |

C15H22N2O2S2

| isomer | ΔH relative to the lowest isomer listed (eV) |
| --- | --- |
| CS[C@@H]1CCC[C@H]2CCC[C@@H](S(=O)(=O)c3cccnn3)[C@@H]21 | 0.000 |
| CS[C@@H]1CCC[C@H]2CCC[C@@H](S(=O)(=O)c3cccnn3)[C@H]21 | 0.298 |
| CS[C@@H]1CCC[C@@H]2CCC[C@H](S(=O)(=O)c3cccnn3)[C@@H]21 | 0.370 |
| CS[C@@H]1CCC[C@@H]2CCC[C@@H](S(=O)(=O)c3cccnn3)[C@@H]21 | 0.381 |

C8H14O2

| isomer | ΔH relative to the lowest isomer listed (eV) |
| --- | --- |
| CO[C@@H]1CO[C@@H](C2CC2)C1 | 0.000 |
| CO[C@@H]1CO[C@H](C2CC2)C1 | 0.026 |